Calculated bond dissociation enthalpies of O=C(c1ccccc1)c1cnccn1 (gas phase, 298.15 K, from a machine-learned potential, ±2 kJ/mol)

bond: radicals formed, bond dissociation enthalpy (kJ/mol)
C-C: O=[C]c1ccccc1 + [c]1cnccn1, 380.1
C-C: O=[C]c1cnccn1 + [c]1ccccc1, 415.8
C-H: O=C(c1ccccc1)c1cnc[c]n1 + [H], 450.6
C-H: O=C(c1ccccc1)c1cn[c]cn1 + [H], 450.6
C-H: O=C(c1ccccc1)c1[c]nccn1 + [H], 456.0
C-H: O=C(c1[c]cccc1)c1cnccn1 + [H], 467.3
C-H: O=C(c1cc[c]cc1)c1cnccn1 + [H], 471.8
C-H: O=C(c1c[c]ccc1)c1cnccn1 + [H], 472.1